**Conformers, calculated (isolated molecules, atoms numbered as in the SMILES, hydrogens last, ±0.1 kcal/mol)**

COC[C@H](F)Cl

conformer: shape | energy above the lowest (kcal/mol)
1: C1-O2-C3-C4 89°; O2-C3-C4-F5 -67° | 0.00
2: C1-O2-C3-C4 175°; O2-C3-C4-F5 -68° | 0.01
3: C1-O2-C3-C4 -177°; O2-C3-C4-F5 -171° | 0.55
4: C1-O2-C3-C4 -83°; O2-C3-C4-F5 -64° | 0.97
5: C1-O2-C3-C4 -70°; O2-C3-C4-F5 74° | 1.67

C1=C(C2CC2)C[C@H]1Cc1ccccc1

1: C1-C2-C3-C4 -145°; C6-C7-C8-C9 -72°; C7-C8-C9-C10 99° | 0.00
2: C1-C2-C3-C4 14°; C6-C7-C8-C9 50°; C7-C8-C9-C10 -96° | 0.70
3: C1-C2-C3-C4 -11°; C6-C7-C8-C9 167°; C7-C8-C9-C10 -92° | 0.83
4: C1-C2-C3-C4 -8°; C6-C7-C8-C9 -73°; C7-C8-C9-C10 -79° | 0.94
5: C1-C2-C3-C4 -1°; C6-C7-C8-C9 50°; C7-C8-C9-C10 -98° | 1.51

O[C@H](c1cc2ccccc2s1)c1ocnc1CF

1: H19-O1-C2-C3 71°; O1-C2-C3-C4 7°; O1-C2-C12-O13 -99°; N15-C16-C17-F18 121° | 0.00
2: H19-O1-C2-C3 52°; O1-C2-C3-C4 -103°; O1-C2-C12-O13 -167°; N15-C16-C17-F18 -123° | 0.28
3: H19-O1-C2-C3 55°; O1-C2-C3-C4 103°; O1-C2-C12-O13 -170°; N15-C16-C17-F18 -121° | 0.45
4: H19-O1-C2-C3 166°; O1-C2-C3-C4 -6°; O1-C2-C12-O13 -162°; N15-C16-C17-F18 106° | 1.52

OCC#CCc1ccccc1

1: H12-O1-C2-C3 -48°; C4-C5-C6-C7 -87° | 0.00
2: H12-O1-C2-C3 -48°; C4-C5-C6-C7 -94° | 0.17
3: H12-O1-C2-C3 -49°; C4-C5-C6-C7 -92° | 0.19
4: H12-O1-C2-C3 -180°; C4-C5-C6-C7 -27° | 1.27
5: H12-O1-C2-C3 -179°; C4-C5-C6-C7 -95° | 1.74

CC(=O)NCC#CCc1ccccc1

1: C1-C2-N4-C5 176°; C2-N4-C5-C6 -172°; C7-C8-C9-C10 -47° | 0.00
2: C1-C2-N4-C5 -179°; C2-N4-C5-C6 171°; C7-C8-C9-C10 92° | 0.11
3: C1-C2-N4-C5 -179°; C2-N4-C5-C6 180°; C7-C8-C9-C10 35° | 0.16
4: C1-C2-N4-C5 -179°; C2-N4-C5-C6 170°; C7-C8-C9-C10 -90° | 0.17
5: C1-C2-N4-C5 -171°; C2-N4-C5-C6 105°; C7-C8-C9-C10 -46° | 0.18

O=C(COC(F)(F)F)C(=O)Cc1cccs1

1: O1-C2-C3-O4 -5°; C2-C3-O4-C5 -94°; C3-O4-C5-F6 51°; O1-C2-C9-O10 -159°; C2-C9-C11-C12 73° | 0.00
2: O1-C2-C3-O4 -1°; C2-C3-O4-C5 -178°; C3-O4-C5-F6 -179°; O1-C2-C9-O10 -166°; C2-C9-C11-C12 76° | 0.12
3: O1-C2-C3-O4 2°; C2-C3-O4-C5 -176°; C3-O4-C5-F6 -178°; O1-C2-C9-O10 -169°; C2-C9-C11-C12 80° | 0.21
4: O1-C2-C3-O4 2°; C2-C3-O4-C5 -97°; C3-O4-C5-F6 53°; O1-C2-C9-O10 166°; C2-C9-C11-C12 -78° | 0.55
5: O1-C2-C3-O4 2°; C2-C3-O4-C5 -180°; C3-O4-C5-F6 -59°; O1-C2-C9-O10 164°; C2-C9-C11-C12 -72° | 0.59